Tautomeric equilibria, calculated (isolated molecules, 298.15 K, from a machine-learned potential, ±0.5 kcal/mol):

tautomer A	tautomer B	ΔH (A to B) (kcal/mol)	ΔG (A to B) (kcal/mol)
CN(C)c1cc(F)c(O)o1	CN(C)C1=CC(F)C(=O)O1	-18.5	-18.4